## Computed geometry and vibrations of CS(=O)(=O)CC(=O)O/N=C\c1ccco1, C8H9NO5S (isolated molecules, Å, at the energy minimum)

24
C8H9NO5S
O -0.5239 -0.0999 -1.8877
C 1.4424 0.4818 2.2721
S -1.3071 -1.3014 -1.9109
C -0.3056 -1.8430 0.5764
C 1.3095 3.8810 1.4316
N 0.9802 -0.7041 2.1151
H -2.2770 -1.0327 0.1662
C -0.3173 -2.6029 -2.5662
C 1.0851 1.7168 1.6226
O -2.5816 -1.3175 -2.5609
H -0.8961 -3.5218 -2.5589
C 0.4766 3.4999 0.4288
H 0.0279 4.1416 -0.3075
O -0.1177 -0.6648 1.2071
H 2.2320 0.5357 3.0112
H 0.5878 -2.7014 -1.9743
O 1.6978 2.8162 2.1664
H 1.7025 4.8320 1.7401
H -0.0863 -2.3045 -3.5861
C -1.5899 -1.7860 -0.2140
O 0.4321 -2.7846 0.5964
C 0.3251 2.0894 0.5487
H -2.0612 -2.7653 -0.2222
H -0.2353 1.4354 -0.0939

Frequencies (harmonic, cm-1): 29, 41, 52, 64, 93, 118, 165, 187, 210, 230, 266, 274, 301, 358, 418, 452, 499, 524, 582, 606, 608, 677, 710, 745, 772, 780, 828, 861, 898, 901, 915, 938, 940, 964, 984, 991, 1002, 1053, 1107, 1119, 1176, 1192, 1227, 1243, 1278, 1296, 1344, 1361, 1383, 1423, 1443, 1459, 1463, 1515, 1609, 1682, 1821, 3065, 3092, 3166, 3172, 3183, 3187, 3266, 3285, 3292
Zero-point energy: 453.9 kJ/mol
Entropy at 298.15 K (vibrations below 60 cm^-1 counted as 60): 507.6 J/(mol K)
Rotational constants (GHz): 0.994, 0.317, 0.258